# Geometry and vibrations, computed (gas phase, Å, at the energy minimum)

## CC(C)c1csc(/C=C\[C@@]23CCCCC[C@H]2CCCCC3)n1, C20H31NS

53
C20H31NS
H -0.163 -2.503 -4.456
H 0.003 -1.201 0.110
H 0.868 1.877 -1.365
C 2.952 2.882 0.774
C -1.900 -2.328 -2.333
C -2.186 0.935 -0.747
H 0.135 -0.147 3.741
H -1.394 2.466 0.331
C -1.346 1.312 3.132
C -0.977 -3.459 -2.681
H -0.762 -1.982 2.234
C 3.274 2.103 -0.494
H -1.293 -4.511 -0.805
C -0.468 -4.138 -1.410
H -1.524 -0.624 4.033
C 0.726 1.836 1.566
H 3.394 2.369 1.633
C -0.906 -0.923 2.010
H -3.048 1.577 -0.897
H 2.953 0.235 -1.479
H -1.723 1.697 4.081
H -1.555 -4.184 -3.259
H -1.908 -0.836 1.579
H 3.019 2.714 -1.365
C -0.288 2.296 2.631
H 1.125 -0.739 1.374
C 0.149 0.917 0.445
C 0.131 -0.539 0.963
H -0.798 3.194 2.268
H 3.442 3.857 0.715
C -0.872 -0.128 3.311
C 0.189 -2.962 -3.532
H 2.753 0.144 0.251
H 0.653 0.150 -1.473
C -1.198 1.447 0.010
H 0.956 3.514 0.197
H 0.761 -2.217 -2.980
C 1.466 3.090 1.067
N -1.395 -1.242 -1.664
H -3.844 -2.990 -3.118
H 1.472 1.225 2.084
H 4.353 1.937 -0.537
H 0.852 -3.789 -3.787
H 0.101 -3.429 -0.809
C -3.237 -2.262 -2.607
C -2.320 -0.355 -1.412
H 0.308 2.631 3.485
C 1.036 0.940 -0.828
H 1.394 3.848 1.851
H 0.184 -4.975 -1.661
C 2.545 0.770 -0.620
S -3.890 -0.801 -2.009
H -2.199 1.302 2.450

Frequencies (harmonic, cm-1): 9, 24, 45, 58, 86, 100, 105, 135, 146, 167, 199, 223, 226, 228, 248, 258, 269, 291, 306, 312, 322, 332, 340, 361, 390, 424, 438, 456, 476, 483, 508, 512, 568, 577, 601, 625, 648, 689, 710, 750, 760, 766, 786, 820, 836, 839, 851, 857, 872, 887, 904, 922, 933, 945, 953, 973, 976, 978, 986, 991, 1002, 1042, 1066, 1076, 1078, 1084, 1096, 1114, 1118, 1128, 1136, 1138, 1138, 1149, 1178, 1182, 1209, 1228, 1240, 1244, 1264, 1267, 1290, 1304, 1311, 1326, 1333, 1336, 1340, 1344, 1369, 1371, 1374, 1379, 1385, 1387, 1391, 1394, 1398, 1400, 1404, 1411, 1413, 1417, 1458, 1486, 1487, 1488, 1490, 1492, 1493, 1496, 1497, 1500, 1501, 1503, 1507, 1510, 1515, 1523, 1563, 1665, 3007, 3009, 3010, 3012, 3013, 3015, 3018, 3022, 3028, 3029, 3031, 3033, 3035, 3042, 3046, 3056, 3058, 3058, 3063, 3065, 3071, 3073, 3092, 3111, 3115, 3115, 3119, 3122, 3129, 3153, 3252
Zero-point energy: 1249.6 kJ/mol
Entropy at 298.15 K (vibrations below 60 cm^-1 counted as 60): 629.7 J/(mol K)
Rotational constants (GHz): 0.380, 0.176, 0.152

## CC(C)c1csc(/C=C\[C@@]23CCCCC[C@@H]2CCCCC3)n1, C20H31NS

53
C20H31NS
H -1.074 -2.129 0.441
C -1.844 -0.161 -1.915
C -0.518 -0.581 -2.372
C 0.315 1.859 0.157
H -1.454 4.518 1.522
C 2.705 -2.123 -1.873
H -3.314 3.573 0.450
C -0.264 0.568 0.757
H 4.530 -3.139 -2.400
H 4.187 -1.638 -0.365
H -2.224 -2.865 1.536
C -1.536 -2.025 1.426
C -0.482 -2.127 2.526
H 1.289 -1.219 3.307
H 0.924 3.810 0.848
C 0.681 -1.148 2.403
C -2.519 1.723 1.212
H 3.244 -3.336 -3.594
C 0.087 3.125 0.989
H 1.391 1.696 0.055
H -2.358 2.684 -0.701
H 1.200 0.915 2.291
H 2.655 -0.774 -0.171
C 3.372 -1.150 -0.900
H 0.125 -0.238 0.141
S -0.119 -0.289 -4.038
H 3.781 -0.297 -1.445
H -3.576 1.459 1.314
H 4.125 -1.807 -3.475
H -3.395 0.469 -0.773
H -0.064 2.003 -0.860
C 1.397 -1.040 -3.798
C -1.207 3.878 0.672
H -1.041 4.546 -0.176
N 0.418 -1.209 -1.715
H 0.101 2.858 2.047
H -0.981 -1.972 3.488
H -0.078 -3.142 2.550
C 3.705 -2.634 -2.900
H -2.568 -0.163 -2.724
H 2.322 -2.971 -1.297
H -3.367 -0.899 1.194
H -0.392 0.653 2.950
C -2.330 0.246 -0.729
C -2.402 2.981 0.348
C -1.798 0.464 0.671
H 2.112 -1.131 -4.598
C -2.335 -0.723 1.507
H -2.393 -0.409 2.554
H -2.161 1.923 2.226
C 1.514 -1.465 -2.506
C 0.295 0.314 2.170
H 1.320 -1.463 1.573

Frequencies (harmonic, cm-1): 7, 25, 56, 65, 84, 108, 114, 125, 139, 171, 194, 202, 232, 238, 250, 270, 280, 283, 300, 305, 313, 337, 341, 381, 389, 412, 436, 454, 465, 502, 521, 540, 546, 577, 588, 623, 655, 698, 708, 754, 770, 773, 780, 807, 828, 841, 855, 865, 873, 889, 898, 928, 932, 933, 960, 970, 975, 982, 984, 992, 1014, 1022, 1054, 1065, 1085, 1090, 1102, 1105, 1111, 1134, 1139, 1144, 1148, 1162, 1168, 1208, 1218, 1223, 1231, 1234, 1260, 1274, 1282, 1288, 1302, 1313, 1317, 1342, 1344, 1355, 1363, 1365, 1373, 1386, 1388, 1391, 1393, 1395, 1401, 1402, 1406, 1420, 1421, 1434, 1455, 1482, 1484, 1488, 1491, 1493, 1494, 1495, 1497, 1505, 1507, 1509, 1510, 1511, 1515, 1524, 1559, 1676, 3009, 3011, 3014, 3015, 3017, 3020, 3023, 3028, 3028, 3032, 3032, 3037, 3039, 3052, 3054, 3055, 3057, 3058, 3059, 3068, 3073, 3075, 3084, 3097, 3102, 3108, 3116, 3119, 3123, 3141, 3259
Zero-point energy: 1250.1 kJ/mol
Entropy at 298.15 K (vibrations below 60 cm^-1 counted as 60): 627.9 J/(mol K)
Rotational constants (GHz): 0.353, 0.198, 0.171

## CS[C@]1(/C=C(/C(F)F)C2CCCCC2)NCS[C@]2(C(N)=O)CO[C@H]12, C16H24F2N2O2S2

48
C16H24F2N2O2S2
C 1.678 -2.048 -2.425
H 2.132 -0.438 0.213
H -0.750 -0.886 3.202
C 0.516 3.014 2.586
C 0.319 -1.291 -2.403
H -1.835 3.604 1.227
C 0.507 1.508 2.346
H 1.461 1.186 1.924
H 1.325 1.187 -2.075
H 2.514 -4.798 -0.665
C -0.622 -0.354 1.092
O 0.509 -0.842 -3.750
H 1.010 -2.781 -4.383
H -0.357 -1.998 -0.145
C 2.346 0.087 -0.715
H 3.118 0.832 -0.534
H 0.390 0.995 3.306
C -0.827 3.496 3.123
F -2.377 -1.446 2.216
N 2.561 -3.870 -1.041
H -2.776 1.318 1.258
C -1.963 3.097 2.188
C -1.981 1.590 1.954
H -0.812 4.577 3.263
C 1.477 -1.897 -3.948
H 0.729 3.520 1.639
C -1.023 -1.269 2.220
C 1.590 -3.474 -1.886
S 3.114 -1.065 -1.916
N 1.149 0.725 -1.188
H 1.320 3.277 3.276
C -2.545 -0.355 -2.466
H -2.198 1.082 2.899
F -0.475 -2.506 2.095
H -3.441 0.209 -2.715
H 2.336 -1.562 -4.521
C 0.037 -0.206 -1.373
H -2.772 -1.025 -1.640
H -2.221 -0.912 -3.342
H -0.462 1.647 0.459
C -0.324 -0.915 -0.086
H -0.469 -2.048 -2.365
H 3.306 -3.244 -0.794
H -1.000 3.050 4.108
O 0.662 -4.186 -2.227
S -1.319 0.871 -1.980
C -0.634 1.119 1.395
H -2.922 3.422 2.594

Frequencies (harmonic, cm-1): 26, 34, 38, 42, 51, 55, 59, 68, 97, 120, 138, 152, 165, 180, 207, 209, 233, 236, 241, 262, 275, 292, 325, 332, 340, 344, 349, 386, 406, 430, 438, 450, 465, 481, 498, 525, 542, 634, 638, 644, 671, 682, 720, 738, 746, 755, 788, 798, 810, 835, 855, 869, 902, 908, 913, 934, 940, 975, 979, 989, 993, 996, 1006, 1027, 1039, 1053, 1071, 1080, 1087, 1094, 1110, 1115, 1120, 1121, 1141, 1165, 1171, 1194, 1196, 1209, 1243, 1281, 1289, 1294, 1298, 1305, 1312, 1333, 1342, 1344, 1354, 1367, 1378, 1382, 1384, 1387, 1389, 1390, 1404, 1411, 1450, 1475, 1478, 1481, 1487, 1492, 1494, 1495, 1496, 1508, 1508, 1601, 1709, 1751, 3010, 3015, 3018, 3023, 3025, 3042, 3045, 3063, 3066, 3074, 3076, 3077, 3079, 3081, 3100, 3105, 3138, 3138, 3141, 3145, 3146, 3490, 3582, 3728
Zero-point energy: 1040.3 kJ/mol
Entropy at 298.15 K (vibrations below 60 cm^-1 counted as 60): 695.4 J/(mol K)
Rotational constants (GHz): 0.317, 0.144, 0.138

## CS[C@]1(/C=C(/C(F)F)C2CCCCC2)NCS[C@@]2(C(N)=O)CO[C@@H]21, C16H24F2N2O2S2

48
C16H24F2N2O2S2
C 0.738 0.708 -3.974
C -1.330 -0.408 2.900
H 1.453 -3.853 -1.086
S -1.670 1.036 -2.628
C 0.943 2.351 -2.063
H 1.930 -2.091 0.186
C 0.122 1.172 -2.633
H -2.561 -1.169 -2.417
C 0.205 1.390 2.039
N -0.813 -1.350 -1.331
C 1.097 -1.399 0.212
C -1.869 2.022 3.310
C -2.439 0.628 3.067
H 2.632 0.916 -3.231
C -0.397 0.003 1.754
H 0.889 1.673 1.235
S 1.610 -1.843 -2.433
H 1.514 2.959 -2.756
H -1.334 2.029 4.264
C -1.536 -0.809 -2.461
H -0.475 3.404 2.403
H -0.025 0.885 -0.562
H -0.761 -0.487 3.827
C 1.136 -3.543 -2.080
C 0.607 -0.990 -1.165
H -3.056 0.645 2.163
O 0.057 0.312 -4.895
H -1.457 2.508 1.255
F 0.599 -2.589 3.181
C 1.401 -1.674 2.564
N 2.090 0.863 -4.078
C -0.906 2.423 2.198
C 0.640 0.520 -1.347
H 0.061 -3.657 -2.179
C 0.675 -1.010 1.427
F 1.763 -0.779 3.524
H -1.310 -1.211 -0.462
H -3.093 0.338 3.890
H -1.756 -1.393 2.704
H 0.374 2.957 -1.356
H -2.677 2.750 3.392
O 1.793 1.393 -1.341
H -1.035 0.122 0.873
H -1.074 -1.151 -3.384
H 0.797 1.341 2.954
H 2.503 0.404 -4.872
H 2.300 -2.192 2.236
H 1.644 -4.154 -2.822

Frequencies (harmonic, cm-1): 28, 42, 45, 70, 76, 87, 94, 110, 130, 135, 142, 147, 166, 190, 202, 224, 237, 248, 252, 266, 277, 290, 335, 342, 360, 375, 407, 422, 428, 441, 443, 452, 469, 522, 527, 547, 569, 579, 607, 627, 649, 668, 676, 695, 714, 740, 780, 785, 805, 812, 853, 859, 895, 898, 910, 912, 930, 945, 953, 979, 981, 988, 1012, 1030, 1053, 1064, 1074, 1079, 1082, 1096, 1102, 1115, 1120, 1131, 1150, 1155, 1172, 1176, 1212, 1229, 1262, 1268, 1284, 1296, 1298, 1302, 1308, 1318, 1340, 1343, 1352, 1368, 1369, 1374, 1380, 1389, 1391, 1399, 1407, 1437, 1456, 1468, 1471, 1490, 1491, 1492, 1495, 1496, 1502, 1515, 1520, 1620, 1681, 1767, 3008, 3014, 3025, 3027, 3042, 3046, 3050, 3054, 3065, 3074, 3078, 3080, 3086, 3093, 3098, 3104, 3140, 3152, 3160, 3160, 3160, 3553, 3560, 3688
Zero-point energy: 1042.3 kJ/mol
Entropy at 298.15 K (vibrations below 60 cm^-1 counted as 60): 673.6 J/(mol K)
Rotational constants (GHz): 0.318, 0.158, 0.132

## O=C(O)n1c(F)nc(CCO)c1Cc1nnon1, C8H8FN5O4

26
C8H8FN5O4
H -2.065 -1.685 1.700
F -2.492 0.525 -2.774
C 1.476 1.097 0.861
C 0.110 1.780 -2.204
H -1.124 -3.258 -0.016
O -0.161 -1.090 2.292
H -0.347 3.268 -3.194
C -0.654 -1.280 -0.562
N 0.464 2.037 0.918
H 1.860 -0.903 0.361
C -0.540 -2.428 0.379
N 2.348 1.287 1.801
O 1.889 2.373 2.478
N 0.710 2.798 1.884
C -1.642 -0.003 -1.935
H 2.294 0.259 -0.897
C -1.046 -2.073 1.766
O 1.247 2.119 -2.031
N -0.421 0.591 -1.700
O -0.799 2.472 -2.888
C 0.223 -0.269 -0.784
C 1.543 0.002 -0.153
H -0.495 -0.798 3.141
H -1.049 -2.965 2.397
H 0.496 -2.756 0.464
N -1.826 -1.100 -1.303

Frequencies (harmonic, cm-1): 28, 39, 42, 57, 60, 98, 112, 150, 205, 225, 236, 252, 267, 300, 326, 348, 401, 404, 460, 497, 566, 613, 637, 649, 666, 687, 706, 720, 722, 760, 769, 783, 868, 890, 941, 952, 1000, 1051, 1055, 1075, 1099, 1105, 1163, 1186, 1246, 1252, 1259, 1291, 1305, 1325, 1345, 1374, 1424, 1448, 1449, 1458, 1462, 1466, 1479, 1529, 1596, 1652, 1681, 1830, 3022, 3057, 3073, 3089, 3117, 3140, 3791, 3857
Zero-point energy: 479.6 kJ/mol
Entropy at 298.15 K (vibrations below 60 cm^-1 counted as 60): 539.4 J/(mol K)
Rotational constants (GHz): 0.540, 0.413, 0.271

## O=C(CBr)C[C@H](O)CCl, C5H8BrClO2

17
C5H8BrClO2
C -0.108 -0.389 0.065
H -0.312 1.507 -1.649
C -1.250 0.485 0.518
H 0.337 -0.878 0.932
O -1.459 1.588 0.057
C -2.168 -0.077 1.577
C 0.937 0.379 -0.728
H 1.699 -1.355 -1.756
H -3.070 0.519 1.653
Br -1.252 0.038 3.287
Cl 2.991 -1.153 0.199
H 2.764 0.063 -1.798
O 0.393 0.909 -1.921
H -2.388 -1.128 1.418
H -0.536 -1.175 -0.566
H 1.345 1.179 -0.101
C 2.075 -0.510 -1.187

Frequencies (harmonic, cm-1): 28, 36, 96, 109, 146, 171, 221, 335, 397, 398, 449, 523, 548, 581, 690, 794, 823, 886, 912, 919, 1038, 1074, 1085, 1114, 1180, 1211, 1228, 1254, 1276, 1320, 1368, 1398, 1441, 1463, 1471, 1496, 1759, 3018, 3030, 3097, 3099, 3106, 3167, 3192, 3773
Zero-point energy: 339.3 kJ/mol
Entropy at 298.15 K (vibrations below 60 cm^-1 counted as 60): 434.7 J/(mol K)
Rotational constants (GHz): 1.310, 0.450, 0.350